# Vibrations, calculated (gas phase, harmonic)

## CN(/C=C/C(N)=O)C[Si](C)(C)C, C8H18N2OSi

Harmonic vibrations (cm^-1): 25, 48, 55, 92, 119, 133, 150, 161, 166, 179, 189, 201, 211, 218, 222, 277, 320, 346, 364, 393, 465, 523, 564, 601, 632, 672, 678, 682, 706, 711, 732, 778, 784, 817, 865, 871, 880, 899, 976, 1004, 1084, 1120, 1153, 1170, 1237, 1275, 1288, 1291, 1298, 1306, 1344, 1384, 1452, 1455, 1458, 1460, 1466, 1469, 1472, 1477, 1484, 1495, 1536, 1622, 1670, 1741, 3005, 3010, 3025, 3026, 3027, 3059, 3082, 3106, 3107, 3109, 3110, 3111, 3118, 3142, 3176, 3203, 3595, 3727
Zero-point energy: 667.9 kJ/mol
Entropy at 298.15 K (vibrations below 60 cm^-1 counted as 60): 542.1 J/(mol K)
Rotational constants (GHz): 1.215, 0.419, 0.354

## NCC(=C=O)Cc1ccccc1, C10H11NO

Harmonic vibrations (cm^-1): 24, 38, 68, 101, 158, 193, 229, 258, 342, 360, 410, 466, 490, 526, 603, 628, 667, 711, 732, 792, 827, 848, 861, 918, 932, 988, 996, 1005, 1019, 1050, 1057, 1097, 1159, 1173, 1198, 1201, 1227, 1239, 1300, 1324, 1339, 1364, 1407, 1451, 1478, 1492, 1510, 1532, 1634, 1650, 1653, 2174, 3005, 3052, 3061, 3102, 3168, 3175, 3186, 3195, 3206, 3499, 3590
Zero-point energy: 497.3 kJ/mol
Entropy at 298.15 K (vibrations below 60 cm^-1 counted as 60): 443.8 J/(mol K)
Rotational constants (GHz): 1.580, 0.591, 0.474

## CP(C)(=O)C[N+](=O)[O-], C3H8NO3P

Harmonic vibrations (cm^-1): 11, 84, 148, 172, 192, 220, 232, 299, 334, 346, 478, 587, 696, 723, 752, 776, 823, 868, 921, 943, 949, 957, 1187, 1244, 1280, 1335, 1346, 1401, 1446, 1448, 1456, 1462, 1474, 1603, 3049, 3050, 3106, 3143, 3145, 3149, 3151, 3186
Zero-point energy: 318.0 kJ/mol
Entropy at 298.15 K (vibrations below 60 cm^-1 counted as 60): 401.8 J/(mol K)
Rotational constants (GHz): 2.830, 1.241, 1.137

## CSSCc1ccc(F)cc1, C8H9FS2

Harmonic vibrations (cm^-1): 45, 59, 78, 134, 147, 174, 230, 271, 315, 377, 420, 426, 479, 524, 539, 644, 675, 711, 742, 768, 830, 852, 858, 892, 956, 974, 975, 980, 1035, 1107, 1158, 1177, 1229, 1264, 1266, 1320, 1339, 1346, 1447, 1465, 1469, 1484, 1552, 1643, 1657, 3047, 3055, 3121, 3141, 3160, 3183, 3191, 3216, 3217
Zero-point energy: 396.9 kJ/mol
Entropy at 298.15 K (vibrations below 60 cm^-1 counted as 60): 444.4 J/(mol K)
Rotational constants (GHz): 1.581, 0.501, 0.450

## CO[C@@H]1CC[C@@H]2C[C@@H](OC)[C@@H](Cc3ccccn3)[C@@]2(P(C)C)CC1, C20H32NO2P

Harmonic vibrations (cm^-1): 27, 39, 46, 51, 72, 77, 88, 100, 134, 140, 145, 154, 170, 175, 195, 205, 214, 221, 234, 242, 252, 263, 281, 284, 320, 334, 366, 386, 387, 396, 410, 434, 441, 482, 491, 522, 548, 566, 576, 603, 633, 671, 689, 721, 724, 760, 772, 796, 827, 830, 851, 857, 867, 882, 890, 897, 907, 924, 943, 953, 965, 982, 984, 1009, 1010, 1011, 1024, 1036, 1041, 1069, 1084, 1093, 1103, 1111, 1123, 1132, 1134, 1152, 1162, 1174, 1179, 1186, 1186, 1191, 1198, 1211, 1224, 1240, 1254, 1259, 1268, 1278, 1296, 1300, 1310, 1317, 1329, 1333, 1339, 1343, 1349, 1362, 1366, 1377, 1385, 1389, 1397, 1404, 1410, 1422, 1466, 1468, 1472, 1477, 1479, 1479, 1481, 1482, 1489, 1492, 1493, 1502, 1502, 1503, 1509, 1513, 1517, 1517, 1618, 1640, 2963, 2993, 2994, 3004, 3012, 3020, 3022, 3023, 3025, 3038, 3049, 3049, 3055, 3056, 3062, 3063, 3065, 3071, 3085, 3097, 3104, 3104, 3110, 3120, 3128, 3130, 3131, 3132, 3168, 3186, 3202, 3211
Zero-point energy: 1295.2 kJ/mol
Entropy at 298.15 K (vibrations below 60 cm^-1 counted as 60): 693.2 J/(mol K)
Rotational constants (GHz): 0.387, 0.136, 0.124

## CO[C@@H]1CC[C@@H]2C[C@@H](OC)[C@H](Cc3ccccn3)[C@]2(P(C)C)CC1, C20H32NO2P

Harmonic vibrations (cm^-1): 19, 25, 29, 53, 54, 68, 75, 86, 110, 124, 141, 153, 159, 174, 203, 216, 222, 228, 238, 244, 255, 266, 283, 291, 299, 328, 373, 375, 385, 386, 410, 416, 437, 460, 485, 520, 544, 575, 602, 627, 634, 666, 690, 724, 734, 758, 785, 803, 817, 826, 856, 858, 864, 879, 892, 895, 905, 910, 921, 960, 966, 974, 981, 998, 1009, 1010, 1012, 1036, 1057, 1061, 1069, 1073, 1089, 1112, 1126, 1128, 1130, 1151, 1162, 1165, 1180, 1184, 1186, 1190, 1207, 1216, 1237, 1250, 1256, 1258, 1262, 1277, 1282, 1288, 1303, 1311, 1326, 1332, 1343, 1350, 1350, 1361, 1374, 1376, 1385, 1391, 1403, 1409, 1413, 1418, 1463, 1468, 1470, 1474, 1477, 1479, 1482, 1484, 1485, 1490, 1496, 1499, 1501, 1509, 1512, 1513, 1517, 1519, 1618, 1641, 2971, 2997, 2997, 3021, 3024, 3028, 3029, 3036, 3040, 3047, 3049, 3053, 3056, 3057, 3058, 3066, 3066, 3076, 3090, 3093, 3103, 3109, 3112, 3114, 3121, 3128, 3132, 3132, 3169, 3179, 3196, 3212
Zero-point energy: 1294.3 kJ/mol
Entropy at 298.15 K (vibrations below 60 cm^-1 counted as 60): 701.4 J/(mol K)
Rotational constants (GHz): 0.328, 0.139, 0.135